**Calculated vibrations (gas phase, harmonic)**

COC(=O)[C@H]1CCCC[C@](Br)(COc2cc(N)c(S)nn2)C1, C14H20BrN3O3S

Vibrational wavenumbers, cm⁻¹: 12, 21, 30, 44, 54, 75, 96, 108, 136, 150, 152, 163, 166, 195, 216, 231, 238, 242, 253, 276, 307, 313, 336, 344, 367, 386, 390, 406, 414, 457, 461, 502, 513, 521, 552, 580, 642, 680, 708, 722, 749, 751, 786, 801, 838, 859, 860, 870, 897, 902, 956, 975, 980, 993, 1012, 1029, 1049, 1055, 1089, 1099, 1120, 1123, 1132, 1149, 1185, 1198, 1200, 1205, 1218, 1228, 1236, 1250, 1255, 1286, 1313, 1322, 1332, 1336, 1360, 1370, 1381, 1392, 1400, 1402, 1424, 1437, 1470, 1477, 1484, 1489, 1494, 1496, 1500, 1506, 1509, 1512, 1591, 1637, 1676, 1793, 2715, 3015, 3028, 3035, 3041, 3051, 3062, 3065, 3071, 3080, 3083, 3089, 3094, 3106, 3125, 3145, 3172, 3201, 3567, 3680
Zero-point energy: 9.195 eV
Entropy at 298.15 K (vibrations below 60 cm^-1 counted as 60): 662.7 J/(mol K)
Rotational constants (GHz): 0.290, 0.120, 0.097

COC(=O)[C@H]1CCCC[C@H](/C=C/n2cnc(C(F)F)n2)C1, C14H19F2N3O2

Vibrational wavenumbers, cm⁻¹: 13, 21, 33, 38, 49, 83, 85, 111, 134, 154, 159, 165, 194, 215, 231, 272, 287, 294, 326, 338, 361, 393, 408, 443, 472, 479, 511, 528, 582, 598, 666, 708, 747, 754, 789, 807, 830, 848, 853, 867, 874, 886, 911, 939, 961, 987, 995, 1017, 1038, 1055, 1058, 1062, 1081, 1106, 1111, 1144, 1147, 1157, 1185, 1188, 1213, 1219, 1221, 1248, 1270, 1277, 1296, 1305, 1318, 1322, 1331, 1341, 1343, 1370, 1377, 1387, 1389, 1391, 1396, 1402, 1414, 1419, 1463, 1479, 1489, 1494, 1496, 1497, 1506, 1508, 1515, 1520, 1566, 1732, 1767, 3009, 3019, 3024, 3028, 3039, 3047, 3056, 3068, 3069, 3073, 3078, 3084, 3091, 3122, 3152, 3172, 3182, 3201, 3266
Zero-point energy: 8.977 eV
Entropy at 298.15 K (vibrations below 60 cm^-1 counted as 60): 614.4 J/(mol K)
Rotational constants (GHz): 0.525, 0.133, 0.112

COC(=O)[C@H]1CCCC[C@H](/C=N\O)CC1, C11H19NO3

Vibrational wavenumbers, cm⁻¹: 28, 38, 54, 72, 119, 155, 164, 190, 200, 208, 227, 258, 272, 335, 342, 360, 398, 413, 425, 458, 502, 555, 588, 668, 698, 746, 773, 795, 818, 835, 880, 894, 908, 916, 964, 987, 1011, 1024, 1050, 1062, 1108, 1119, 1127, 1143, 1144, 1185, 1190, 1203, 1216, 1228, 1240, 1256, 1288, 1311, 1321, 1334, 1336, 1355, 1366, 1377, 1380, 1392, 1400, 1409, 1414, 1424, 1478, 1488, 1490, 1496, 1496, 1499, 1508, 1514, 1529, 1705, 1787, 3019, 3021, 3022, 3042, 3046, 3049, 3051, 3057, 3063, 3064, 3068, 3085, 3092, 3094, 3121, 3146, 3155, 3178, 3846
Zero-point energy: 8.112 eV
Entropy at 298.15 K (vibrations below 60 cm^-1 counted as 60): 519.8 J/(mol K)
Rotational constants (GHz): 1.510, 0.269, 0.259